Conformers, computed (gas phase, atoms numbered as in the SMILES, hydrogens last, from a machine-learned potential, ±0.4 kJ/mol)

C=C(CO/C=C\Br)c1ccccc1:

| conformer | shape | energy above the lowest (kJ/mol) |
| --- | --- | --- |
| 1 | C1-C2-C3-O4 -111°; C2-C3-O4-C5 65°; C3-O4-C5-C6 -165°; C1-C2-C8-C9 -29° | 0.00 |
| 2 | C1-C2-C3-O4 132°; C2-C3-O4-C5 -62°; C3-O4-C5-C6 180°; C1-C2-C8-C9 154° | 0.82 |
| 3 | C1-C2-C3-O4 -132°; C2-C3-O4-C5 65°; C3-O4-C5-C6 -156°; C1-C2-C8-C9 -154° | 1.03 |
| 4 | C1-C2-C3-O4 -8°; C2-C3-O4-C5 -78°; C3-O4-C5-C6 165°; C1-C2-C8-C9 35° | 1.43 |
| 5 | C1-C2-C3-O4 -105°; C2-C3-O4-C5 -178°; C3-O4-C5-C6 161°; C1-C2-C8-C9 -34° | 4.34 |

CC(=O)OCOC(=O)/C=C\[S@](C)=O:

| conformer | shape | energy above the lowest (kJ/mol) |
| --- | --- | --- |
| 1 | C1-C2-O4-C5 -180°; C2-O4-C5-O6 82°; O4-C5-O6-C7 82°; C5-O6-C7-O8 1°; O6-C7-C9-C10 -168° | 0.00 |
| 2 | C1-C2-O4-C5 178°; C2-O4-C5-O6 -82°; O4-C5-O6-C7 -82°; C5-O6-C7-O8 -3°; O6-C7-C9-C10 -170° | 0.08 |
| 3 | C1-C2-O4-C5 178°; C2-O4-C5-O6 -81°; O4-C5-O6-C7 167°; C5-O6-C7-O8 3°; O6-C7-C9-C10 -170° | 2.73 |
| 4 | C1-C2-O4-C5 -179°; C2-O4-C5-O6 81°; O4-C5-O6-C7 176°; C5-O6-C7-O8 -2°; O6-C7-C9-C10 -170° | 4.08 |
| 5 | C1-C2-O4-C5 178°; C2-O4-C5-O6 -180°; O4-C5-O6-C7 80°; C5-O6-C7-O8 2°; O6-C7-C9-C10 -168° | 4.29 |

C[C@H]1C(=O)OC[C@H]1CF:

| conformer | shape | energy above the lowest (kJ/mol) |
| --- | --- | --- |
| 1 | C6-C7-C8-F9 -63° | 0.00 |
| 2 | C6-C7-C8-F9 57° | 3.88 |
| 3 | C6-C7-C8-F9 -63° | 5.41 |

C[C@H]1C(=O)OC[C@@H]1CF:

| conformer | shape | energy above the lowest (kJ/mol) |
| --- | --- | --- |
| 1 | C6-C7-C8-F9 -60° | 0.00 |
| 2 | C6-C7-C8-F9 179° | 3.26 |
| 3 | C6-C7-C8-F9 -176° | 4.44 |
| 4 | C6-C7-C8-F9 -58° | 8.52 |

COOC(=O)CCO:

| conformer | shape | energy above the lowest (kJ/mol) |
| --- | --- | --- |
| 1 | C1-O2-O3-C4 -91°; O2-O3-C4-O5 3°; O3-C4-C6-C7 169°; C4-C6-C7-O8 65°; C6-C7-O8-H16 -66°; hydrogen bond O8-H···O5 2.18 Å | 0.00 |
| 2 | C1-O2-O3-C4 126°; O2-O3-C4-O5 178°; O3-C4-C6-C7 179°; C4-C6-C7-O8 63°; C6-C7-O8-H16 -69°; hydrogen bond O8-H···O5 2.20 Å | 6.82 |
| 3 | C1-O2-O3-C4 89°; O2-O3-C4-O5 -4°; O3-C4-C6-C7 131°; C4-C6-C7-O8 -66°; C6-C7-O8-H16 168° | 7.71 |
| 4 | C1-O2-O3-C4 91°; O2-O3-C4-O5 -7°; O3-C4-C6-C7 -63°; C4-C6-C7-O8 76°; C6-C7-O8-H16 -58° | 9.64 |
| 5 | C1-O2-O3-C4 -91°; O2-O3-C4-O5 4°; O3-C4-C6-C7 170°; C4-C6-C7-O8 178°; C6-C7-O8-H16 180° | 11.15 |

CP(C)CC(=O)OC(=O)Cc1ccc(Cl)cc1:

| conformer | shape | energy above the lowest (kJ/mol) |
| --- | --- | --- |
| 1 | C1-P2-C4-C5 -59°; P2-C4-C5-O6 78°; C4-C5-O7-C8 -166°; C5-O7-C8-O9 45°; O7-C8-C10-C11 61° | 0.00 |
| 2 | C1-P2-C4-C5 -44°; P2-C4-C5-O6 -82°; C4-C5-O7-C8 171°; C5-O7-C8-O9 137°; O7-C8-C10-C11 -40° | 1.36 |
| 3 | C1-P2-C4-C5 55°; P2-C4-C5-O6 -84°; C4-C5-O7-C8 169°; C5-O7-C8-O9 137°; O7-C8-C10-C11 -39° | 1.36 |
| 4 | C1-P2-C4-C5 -166°; P2-C4-C5-O6 119°; C4-C5-O7-C8 -34°; C5-O7-C8-O9 -21°; O7-C8-C10-C11 -71° | 3.04 |
| 5 | C1-P2-C4-C5 76°; P2-C4-C5-O6 -18°; C4-C5-O7-C8 157°; C5-O7-C8-O9 142°; O7-C8-C10-C11 -34° | 6.87 |